## Bonds broken and formed (calculated, gas phase, 298.15 K, bond dissociation enthalpies in kJ/mol, ±1.9 kJ/mol)

CC1=NOCC1 + CCl → CC + ClC1=NOCC1; broken C-C in CC1=NOCC1 447, C-Cl in CCl 350; formed C-C in CC 377, C-Cl in ClC1=NOCC1 400; ΔH 797 - 777 = 20 kJ/mol

CCC1=NOCC1 + [H][H] → CC + C1=NOCC1; broken C-C in CCC1=NOCC1 441, H-H in [H][H] 435; formed C-H in CC 423, C-H in C1=NOCC1 473; ΔH 876 - 896 = -20 kJ/mol